## Proton affinities of COCC#CCCl, computed (isolated molecules, 298.15 K, ±1.8 kJ/mol)

ion formed: atom, proton affinity (kJ/mol)
C[OH+]CC#CCCl: O, 796